Length of the C=O bond by substituent (computed, isolated molecules)

substituent	molecule	length of the C=O bond (Å)
acetamido	CCOC(=O)c1cccc(NC(C)=O)c1	1.208
aminomethyl	CCOC(=O)c1cccc(CN)c1	1.207
amino	CCOC(=O)c1cccc(N)c1	1.208
hydroxymethyl	CCOC(=O)c1cccc(CO)c1	1.207
carboxy	CCOC(=O)c1cccc(C(=O)O)c1	1.207
cyano	CCOC(=O)c1cccc(C#N)c1	1.206
acetoxy	CCOC(=O)c1cccc(OC(C)=O)c1	1.207
hydroxy	CCOC(=O)c1cccc(O)c1	1.207
acetyl	CCOC(=O)c1cccc(C(C)=O)c1	1.207
formyl	CCOC(=O)c1cccc(C=O)c1	1.207
methoxycarbonyl	CCOC(=O)c1cccc(C(=O)OC)c1	1.207
methylsulfonyl	CCOC(=O)c1cccc(S(C)(=O)=O)c1	1.206